## Electron affinities of radicals, calculated (gas phase, 298.15 K, from a machine-learned potential, ±0.03 eV)

radical: anion | electron affinity (eV)
[CH2]C(=O)c1cccc2cc(OC)[nH]c12: [CH2-]C(=O)c1cccc2cc(OC)[nH]c12 | 2.230
COC1=Cc2cccc(C(C)C)c2[N]1: COc1cc2cccc(C(C)C)c2[n-]1 | 2.311
COC1=Cc2cccc(C(C)(C)C)c2[N]1: COc1cc2cccc(C(C)(C)C)c2[n-]1 | 2.334
COC1=Cc2cccc(C(C)=O)c2[N]1: COc1cc2cccc(C(C)=O)c2[n-]1 | 2.654
COC1=Cc2cccc(C(F)(F)F)c2[N]1: COc1cc2cccc(C(F)(F)F)c2[n-]1 | 2.677
COC1=Cc2cccc(C(=O)O)c2[N]1: COc1cc2cccc(C(=O)O)c2[n-]1 | 3.184
COc1cc2cccc(C([O])=O)c2[nH]1: COc1cc2cccc(C(=O)[O-])c2[nH]1 | 3.829